Conformers, computed (gas phase, atoms numbered as in the SMILES, hydrogens last, ±0.4 kJ/mol):

OCCNC(=S)NCCl

conformer: shape, energy above the lowest (kJ/mol)
1: H10-O1-C2-C3 95°; O1-C2-C3-N4 -66°; C2-C3-N4-C5 93°; C3-N4-C5-S6 164°; N4-C5-N7-C8 -167°; hydrogen bond N7-H···O1 2.01 Å, 0.00
2: H10-O1-C2-C3 90°; O1-C2-C3-N4 -59°; C2-C3-N4-C5 -84°; C3-N4-C5-S6 -6°; N4-C5-N7-C8 -2°, 0.98
3: H10-O1-C2-C3 172°; O1-C2-C3-N4 -63°; C2-C3-N4-C5 -87°; C3-N4-C5-S6 -7°; N4-C5-N7-C8 -5°, 2.89
4: H10-O1-C2-C3 -165°; O1-C2-C3-N4 73°; C2-C3-N4-C5 -99°; C3-N4-C5-S6 -151°; N4-C5-N7-C8 -170°; hydrogen bond N7-H···O1 1.93 Å, 3.12
5: H10-O1-C2-C3 -80°; O1-C2-C3-N4 -59°; C2-C3-N4-C5 -97°; C3-N4-C5-S6 -9°; N4-C5-N7-C8 -9°, 6.47

NC(=O)c1cccc(NCc2cnc3ncc(F)cc3n2)c1

1: H23-N1-C2-O3 -160°; N1-C2-C4-C5 19°; C7-C8-N9-C10 164°; C8-N9-C10-C11 -165°; N9-C10-C11-C12 -168°, 0.00
2: H23-N1-C2-O3 9°; N1-C2-C4-C5 -18°; C7-C8-N9-C10 17°; C8-N9-C10-C11 166°; N9-C10-C11-C12 168°, 2.32
3: H23-N1-C2-O3 -161°; N1-C2-C4-C5 19°; C7-C8-N9-C10 14°; C8-N9-C10-C11 -78°; N9-C10-C11-C12 -36°, 3.07
4: H23-N1-C2-O3 -9°; N1-C2-C4-C5 21°; C7-C8-N9-C10 17°; C8-N9-C10-C11 -81°; N9-C10-C11-C12 -40°, 3.18
5: H23-N1-C2-O3 9°; N1-C2-C4-C5 -17°; C7-C8-N9-C10 17°; C8-N9-C10-C11 -82°; N9-C10-C11-C12 -38°, 3.88

N[C@H](C[SiH3])CC=O

1: H8-N1-C2-C3 -51°; N1-C2-C3-Si4 174°; N1-C2-C5-C6 -63°; C2-C5-C6-O7 -2°, 0.00
2: H8-N1-C2-C3 -179°; N1-C2-C3-Si4 165°; N1-C2-C5-C6 -62°; C2-C5-C6-O7 -3°, 4.71
3: H8-N1-C2-C3 -174°; N1-C2-C3-Si4 -65°; N1-C2-C5-C6 -63°; C2-C5-C6-O7 -1°, 6.34
4: H8-N1-C2-C3 55°; N1-C2-C3-Si4 66°; N1-C2-C5-C6 -165°; C2-C5-C6-O7 5°, 6.86
5: H8-N1-C2-C3 63°; N1-C2-C3-Si4 172°; N1-C2-C5-C6 -52°; C2-C5-C6-O7 138°, 6.86